Vibrations, calculated (isolated molecules, harmonic):

C#C[C@H]1[C@@H](Cl)[C@H](C(=O)OC)C[C@]1(O)[C@@H](CO)/N=C/N1CCCC1, C16H23ClN2O4:

Vibrational wavenumbers, cm⁻¹: 17, 28, 39, 51, 60, 71, 87, 96, 101, 115, 130, 148, 156, 180, 185, 191, 214, 228, 251, 267, 267, 285, 319, 330, 345, 364, 383, 391, 402, 424, 445, 500, 511, 546, 569, 579, 590, 644, 651, 663, 710, 734, 754, 779, 812, 818, 836, 877, 893, 895, 907, 930, 933, 946, 965, 984, 992, 994, 1002, 1050, 1057, 1069, 1089, 1098, 1105, 1124, 1142, 1153, 1173, 1184, 1189, 1203, 1203, 1212, 1228, 1232, 1247, 1254, 1262, 1282, 1282, 1286, 1312, 1325, 1329, 1341, 1348, 1358, 1362, 1372, 1377, 1384, 1405, 1410, 1420, 1440, 1468, 1480, 1484, 1495, 1497, 1501, 1506, 1516, 1519, 1529, 1698, 1774, 2164, 2964, 3010, 3022, 3040, 3047, 3054, 3065, 3070, 3075, 3094, 3095, 3102, 3108, 3122, 3130, 3132, 3132, 3147, 3148, 3183, 3458, 3738, 3760
Zero-point energy: 1006.2 kJ/mol
Entropy at 298.15 K (vibrations below 60 cm^-1 counted as 60): 679.2 J/(mol K)
Rotational constants (GHz): 0.293, 0.215, 0.157

CC(=O)NCOC(=O)[C@H](O)OC(C)=O, C7H11NO6:

Vibrational wavenumbers, cm⁻¹: 39, 44, 55, 68, 85, 98, 105, 128, 157, 184, 199, 267, 319, 345, 384, 398, 421, 490, 504, 544, 567, 602, 627, 642, 682, 720, 821, 854, 880, 916, 978, 999, 1020, 1054, 1066, 1075, 1124, 1152, 1183, 1252, 1283, 1302, 1330, 1337, 1394, 1401, 1420, 1438, 1457, 1480, 1482, 1486, 1486, 1494, 1539, 1779, 1784, 1797, 3052, 3068, 3125, 3129, 3130, 3145, 3172, 3184, 3206, 3632, 3793
Zero-point energy: 510.6 kJ/mol
Entropy at 298.15 K (vibrations below 60 cm^-1 counted as 60): 521.2 J/(mol K)
Rotational constants (GHz): 0.991, 0.526, 0.433